Computed bond lengths and angles (isolated molecules, atoms numbered as in the SMILES, hydrogens last)

C1CC[C@@H]2C[C@H]3CNCC[C@@H]3C[C@H]2C1

bond	length (Å)
C1-C2	1.524
C2-C3	1.523
C3-C4	1.527
C4-C5	1.537
C5-C6	1.533
C6-C7	1.528
C7-N8	1.457
N8-C9	1.459
C9-C10	1.525
C10-C11	1.525
C11-C12	1.534
C12-C13	1.536
C13-C14	1.526
C14-C1	1.523
C13-C4	1.528
C11-C6	1.526

angle	value (degrees)
C2-C1-C14	110.3
C1-C2-C3	110.3
C2-C3-C4	112.6
C3-C4-C5	110.6
C3-C4-C13	111.5
C5-C4-C13	110.8
C4-C5-C6	114.1
C5-C6-C7	110.7
C5-C6-C11	110.7
C7-C6-C11	110.8
C6-C7-N8	115.0
C7-N8-C9	111.1
N8-C9-C10	113.4
C9-C10-C11	111.7

O=C(S)/C=C/[C@@H](O)c1ccc(C(F)(F)F)cc1

bond	length (Å)
O1=C2	1.206
C2-S3	1.785
C2-C4	1.481
C4=C5	1.333
C5-C6	1.495
C6-O7	1.416
C6-C8	1.515
C8:C9	1.390
C9:C10	1.391
C10:C11	1.388
C11-C12	1.500
C12-F13	1.341
C12-F14	1.337
C12-F15	1.336
C11:C16	1.393
C16:C17	1.386
C17:C8	1.396

angle	value (degrees)
O1-C2-S3	122.9
O1-C2-C4	125.0
S3-C2-C4	112.1
C2-C4-C5	119.7
C4-C5-C6	124.3
C5-C6-O7	108.5
C5-C6-C8	110.3
O7-C6-C8	111.8
C6-C8-C9	120.8
C6-C8-C17	119.6
C9-C8-C17	119.6
C8-C9-C10	120.5
C9-C10-C11	119.5
C10-C11-C12	120.0

Cc1ccc(C(=O)CC(=O)F)cc1

bond	length (Å)
C1-C2	1.501
C2:C3	1.398
C3:C4	1.384
C4:C5	1.397
C5-C6	1.485
C6=O7	1.212
C6-C8	1.525
C8-C9	1.498
C9=O10	1.181
C9-F11	1.346
C5:C12	1.394
C12:C13	1.390
C13:C2	1.393

angle	value (degrees)
C1-C2-C3	120.5
C1-C2-C13	121.0
C3-C2-C13	118.5
C2-C3-C4	121.0
C3-C4-C5	120.2
C4-C5-C6	118.3
C4-C5-C12	119.2
C6-C5-C12	122.6
C5-C6-O7	122.1
C5-C6-C8	117.8
O7-C6-C8	120.1
C6-C8-C9	110.0
C8-C9-O10	128.2
C8-C9-F11	110.7

CP(C)/C=C/Cc1cccs1

bond	length (Å)
C1-P2	1.840
P2-C3	1.840
P2-C4	1.812
C4=C5	1.335
C5-C6	1.507
C6-C7	1.495
C7:C8	1.367
C8:C9	1.423
C9:C10	1.365
C10:S11	1.713
S11:C7	1.721

angle	value (degrees)
C1-P2-C3	98.2
C1-P2-C4	99.1
C3-P2-C4	98.8
P2-C4-C5	121.7
C4-C5-C6	125.9
C5-C6-C7	115.0
C6-C7-C8	128.1
C6-C7-S11	121.3
C8-C7-S11	110.6
C7-C8-C9	113.2
C8-C9-C10	112.3
C9-C10-S11	111.4
C10-S11-C7	92.5

CP(C)/C=C\Cc1cccs1

bond	length (Å)
C1-P2	1.838
P2-C3	1.839
P2-C4	1.818
C4=C5	1.338
C5-C6	1.501
C6-C7	1.501
C7:C8	1.367
C8:C9	1.423
C9:C10	1.364
C10:S11	1.714
S11:C7	1.723

angle	value (degrees)
C1-P2-C3	98.8
C1-P2-C4	98.2
C3-P2-C4	98.3
P2-C4-C5	125.2
C4-C5-C6	125.7
C5-C6-C7	112.1
C6-C7-C8	128.4
C6-C7-S11	120.9
C8-C7-S11	110.6
C7-C8-C9	113.2
C8-C9-C10	112.3
C9-C10-S11	111.6
C10-S11-C7	92.3

C[C@@H]1CCN[C@@H](P(C)C)[C@@H](/C=N/[C@H]2C[C@H]2B(O)O)C1

bond	length (Å)
C1-C2	1.525
C2-C3	1.526
C3-C4	1.526
C4-N5	1.457
N5-C6	1.459
C6-P7	1.867
P7-C8	1.833
P7-C9	1.839
C6-C10	1.553
C10-C11	1.504
C11=N12	1.272
N12-C13	1.427
C13-C14	1.492
C14-C15	1.519
C15-B16	1.562
B16-O17	1.365
B16-O18	1.361
C10-C19	1.539
C19-C2	1.531
C15-C13	1.519

angle	value (degrees)
C1-C2-C3	109.5
C1-C2-C19	109.4
C3-C2-C19	114.2
C2-C3-C4	116.8
C3-C4-N5	114.4
C4-N5-C6	118.4
N5-C6-P7	108.0
N5-C6-C10	118.0
P7-C6-C10	111.7
C6-P7-C8	98.4
C6-P7-C9	99.4
C8-P7-C9	98.9
C6-C10-C11	113.8
C6-C10-C19	113.3